## Bond lengths and angles, calculated (gas phase, atoms numbered as in the SMILES, hydrogens last)

### CO/C=C\CC(N)=O

bond: length (Å)
- C1-O2: 1.420
- O2-C3: 1.367
- C3=C4: 1.332
- C4-C5: 1.502
- C5-C6: 1.523
- C6-N7: 1.362
- C6=O8: 1.215

angle: value (degrees)
- C1-O2-C3: 113.9
- O2-C3-C4: 121.3
- C3-C4-C5: 123.6
- C4-C5-C6: 111.7
- C5-C6-N7: 114.1
- C5-C6-O8: 122.9
- N7-C6-O8: 123.0

### CO/C=C/CC1CC1

bond: length (Å)
- C1-O2: 1.413
- O2-C3: 1.356
- C3=C4: 1.335
- C4-C5: 1.499
- C5-C6: 1.509
- C6-C7: 1.502
- C7-C8: 1.506
- C8-C6: 1.500

angle: value (degrees)
- C1-O2-C3: 115.6
- O2-C3-C4: 128.0
- C3-C4-C5: 121.6
- C4-C5-C6: 112.6
- C5-C6-C7: 119.0
- C5-C6-C8: 119.4
- C7-C6-C8: 60.2
- C6-C7-C8: 59.8
- C7-C8-C6: 59.9

### CO/C=C\CCC#N

bond: length (Å)
- C1-O2: 1.421
- O2-C3: 1.356
- C3=C4: 1.333
- C4-C5: 1.497
- C5-C6: 1.538
- C6-C7: 1.463
- C7#N8: 1.156

angle: value (degrees)
- C1-O2-C3: 113.7
- O2-C3-C4: 121.7
- C3-C4-C5: 122.8
- C4-C5-C6: 111.6
- C5-C6-C7: 111.6
- C6-C7-N8: 178.8

### CO/C=C\CCF

bond: length (Å)
- C1-O2: 1.416
- O2-C3: 1.362
- C3=C4: 1.332
- C4-C5: 1.496
- C5-C6: 1.512
- C6-F7: 1.392

angle: value (degrees)
- C1-O2-C3: 113.7
- O2-C3-C4: 122.3
- C3-C4-C5: 124.2
- C4-C5-C6: 112.4
- C5-C6-F7: 109.7

### CO/C=C\CCc1ccccc1

bond: length (Å)
- C1-O2: 1.418
- O2-C3: 1.362
- C3=C4: 1.332
- C4-C5: 1.496
- C5-C6: 1.539
- C6-C7: 1.504
- C7:C8: 1.393
- C8:C9: 1.392
- C9:C10: 1.390
- C10:C11: 1.392
- C11:C12: 1.389
- C12:C7: 1.396

angle: value (degrees)
- C1-O2-C3: 113.1
- O2-C3-C4: 122.0
- C3-C4-C5: 123.9
- C4-C5-C6: 111.8
- C5-C6-C7: 112.4
- C6-C7-C8: 121.3
- C6-C7-C12: 120.3
- C8-C7-C12: 118.4
- C7-C8-C9: 121.0
- C8-C9-C10: 120.1
- C9-C10-C11: 119.5
- C10-C11-C12: 120.1
- C11-C12-C7: 121.0